**Bonds broken and formed (calculated, gas phase, 298.15 K, bond dissociation enthalpies in kcal/mol, ±0.5 kcal/mol)**

O=C(O)CC1=CC1C1CO1 + methane, C -> CC1=CC1C1CO1 + acetic acid, CC(=O)O; broken C-C in O=C(O)CC1=CC1C1CO1 96.2, C-H in methane, C 104.7; formed C-C in CC1=CC1C1CO1 101.7, C-H in acetic acid, CC(=O)O 98.6; ΔH 200.9 - 200.3 = 0.6 kcal/mol

O=CC1=CC1Cl + chloromethane, CCl -> CC1C=C1C=O + chlorine, ClCl; broken C-Cl in O=CC1=CC1Cl 75.2, C-Cl in chloromethane, CCl 83.6; formed C-C in CC1C=C1C=O 79.8, Cl-Cl in chlorine, ClCl 57.8; ΔH 158.8 - 137.6 = 21.2 kcal/mol

O=[N+]([O-])C1=CC1CO + water, O -> hydrogen peroxide, OO + CC1C=C1[N+](=O)[O-]; broken O-C in O=[N+]([O-])C1=CC1CO 91.1, O-H in water, O 118.6; formed O-O in hydrogen peroxide, OO 50.1, C-H in CC1C=C1[N+](=O)[O-] 98.2; ΔH 209.7 - 148.3 = 61.4 kcal/mol